# Isomers, calculated (isolated molecules, 298.15 K)

## C11H12O3 (±1 kJ/mol)

isomer: enthalpy above the lowest of these (kJ/mol)
C=C[C@@H](O/C=C\c1ccco1)C(C)=O: 0.1
C=C[C@@H](O/C=C/c1ccco1)C(C)=O: 0.0

## C11H19NO2 (±3 kJ/mol)

COC(=O)[C@@H]1CC[C@H]2CCCN[C@@H]2C1: 51.6
C1CC[C@@H]2CCC[C@]23OCN[C@@H]3OC1: 179.2
C[C@@]1(C=O)CCC[C@@](C)(/C=N/O)CC1: 262.1
CC(=O)[C@@H]1N[C@@H]2CCCCC[C@H]2CO1: 138.0
O=C(O[C@@H]1CCNC1)C1CCCCC1: 74.3
C[C@@]12CCCC[C@@H]1[C@@H](C(=O)O)[C@H](N)C2: 0.0
C1C[C@@H]2CC[C@@H]3CNCO[C@@H]3[C@@H]2CO1: 153.9
COC(=O)[C@@H]1CC[C@H]2CCN[C@H]2CC1: 94.7
COCC(=O)N[C@@H]1C[C@H]2CCC[C@H]2C1: 95.9
COC(=O)N1C[C@@H]2CCCCC[C@H]2C1: 58.7
CCO[C@@]1(C)C[C@@H]2CC[C@@H]2[C@H]1C(N)=O: 132.1
COC(=O)[C@@]12CCCCC[C@@H]1NCC2: 93.8